## Reaction enthalpies from bond strengths (computed, isolated molecules, 298.15 K, bond dissociation enthalpies in kJ/mol, ±3 kJ/mol)

CC(=O)OCC=CC(=O)CS(C)(=O)=O + hydrogen peroxide, OO → peracetic acid, CC(=O)OO + CS(=O)(=O)CC(=O)C=CCO
Broken: O-C in CC(=O)OCC=CC(=O)CS(C)(=O)=O 297, O-O in hydrogen peroxide, OO 210
Formed: O-O in peracetic acid, CC(=O)OO 192, C-O in CS(=O)(=O)CC(=O)C=CCO 318
ΔH = 507 - 510 = -3 kJ/mol

CC(=O)OCC=CC(=O)C[N+](=O)[O-] + hydrogen peroxide, OO → O=C(C=CCO)C[N+](=O)[O-] + peracetic acid, CC(=O)OO
Broken: C-O in CC(=O)OCC=CC(=O)C[N+](=O)[O-] 292, O-O in hydrogen peroxide, OO 210
Formed: C-O in O=C(C=CCO)C[N+](=O)[O-] 316, O-O in peracetic acid, CC(=O)OO 192
ΔH = 502 - 508 = -6 kJ/mol